Distorted molecules, computed forces (meV/Å, ±9) and positions (Å). Atoms in the order of the SMILES, hydrogens last

**CC(=O)N[C@@H]1N[C@H]1C(N)=O**

Energy above the relaxed shape: 565 meV

19
forces, positions
C -4331 -469 -8547 1.628 -2.769 0.448
C 806 -330 1143 0.609 -1.609 0.280
O -229 106 -128 -0.114 -1.317 1.219
N 169 -343 -21 0.589 -0.916 -0.892
C -55 -16 18 -0.240 0.228 -1.051
N 9 -21 -9 0.434 1.436 -1.495
C 8 -9 -6 -0.048 1.360 -0.119
C -24 -8 6 -1.294 2.109 0.221
N -28 27 5 -1.631 2.062 1.534
O 5 6 -3 -1.939 2.694 -0.630
H 3028 204 5457 2.094 -2.742 1.282
H -277 -24 1451 2.278 -2.776 -0.486
H 865 890 626 0.986 -3.694 0.303
H 25 17 6 1.264 -1.117 -1.607
H -11 2 -5 -1.245 0.048 -1.408
H 8 -11 2 -0.236 2.006 -2.009
H 6 2 5 0.708 1.261 0.644
H 10 -17 8 -1.233 1.334 2.102
H 18 -7 -8 -2.545 2.401 1.780

**C=C[C@@H](OC/C=C/O)c1cccs1**

Energy above the relaxed shape: 4020 meV

25
forces, positions
C 1557 691 -3970 -1.539 0.516 2.963
C -3203 1718 6120 -1.151 1.197 1.787
C -68 432 -127 -0.421 0.736 0.634
O 39 556 -1001 0.531 1.734 0.342
C 1966 -1896 4378 1.159 1.573 -0.991
C 659 -1453 -273 0.239 1.634 -2.046
C 255 -7340 -3154 -0.058 0.652 -2.812
O 1191 6264 2537 -0.911 0.453 -4.001
C 2906 -3774 -242 0.076 -0.596 0.834
C 1927 4043 2902 -0.296 -1.848 0.188
C 2181 -2066 760 0.541 -2.843 0.634
C -585 -9934 -1906 1.611 -2.392 1.500
S -2832 6783 -152 1.697 -0.902 1.832
H -385 952 370 -2.125 0.892 3.757
H 317 -1197 141 -1.305 -0.507 3.044
H 757 -1225 -1256 -1.491 2.276 1.938
H -576 651 -999 -1.136 0.541 -0.144
H -384 465 -550 2.016 2.239 -0.917
H -20 208 -939 1.598 0.565 -0.849
H -2576 5922 -1042 -0.184 2.440 -2.348
H -1062 1399 -113 0.485 -0.349 -2.658
H 42 -4223 -219 -1.091 1.531 -4.140
H -947 -284 -814 -1.126 -1.884 -0.448
H 75 1207 557 0.476 -3.912 0.299
H -1234 2101 -1006 2.300 -3.228 1.962

**C=CO[C@@H](/C=C\C(C)=O)C(=O)OC**

Energy above the relaxed shape: 1596 meV

25
forces, positions
C -3400 749 2053 -0.562 2.646 1.838
C 664 2764 36 -1.722 1.896 1.865
O 248 -1265 -1398 -1.942 0.762 1.209
C 3963 1230 1453 -0.877 0.284 0.393
C 2427 2086 1701 -1.206 -1.059 -0.070
C 4415 -3716 -294 -0.463 -2.103 -0.052
C -1592 912 729 1.046 -2.242 0.342
C 889 539 -358 1.576 -3.657 0.416
O 24 -333 -344 1.707 -1.283 0.693
C 1551 -1137 1816 -0.581 1.158 -0.875
O -2564 1650 -1949 -1.441 1.669 -1.468
O 281 -600 410 0.716 1.207 -1.221
C -2020 2291 3716 1.038 1.920 -2.437
H 1405 -745 -889 0.318 2.447 1.333
H -123 -1054 -687 -0.567 3.591 2.439
H 1684 -559 -115 -2.709 2.285 2.272
H -2457 -43 -1097 0.168 0.271 0.991
H -5463 -555 -1511 -2.143 -1.194 -0.275
H -617 376 41 -0.786 -3.085 -0.399
H -1546 -592 -341 2.660 -3.549 0.748
H 176 -81 642 1.511 -4.062 -0.616
H 578 279 -305 0.932 -4.266 1.081
H 2932 -297 -294 2.043 1.879 -2.544
H 324 -219 -74 0.700 2.959 -2.298
H -1782 -1679 -2941 0.517 1.569 -3.214

**C[Si](C)(C)c1cc(OC(F)(F)F)n[nH]1**

Energy above the relaxed shape: 803 meV

25
forces, positions
C 53 173 -69 1.429 0.409 2.683
Si -184 -1357 320 1.388 0.184 0.830
C -237 -324 256 2.202 -1.414 0.328
C -2881 4980 1820 2.300 1.434 -0.078
C 30 113 -59 -0.410 0.109 0.319
C 32 14 9 -0.999 -0.214 -0.897
C -33 -9 -50 -2.376 -0.084 -0.660
O 25 -1 29 -3.452 -0.272 -1.495
C 17 -9 14 -3.200 -0.665 -2.757
F -2 -4 0 -2.560 -1.834 -2.811
F 2 10 -9 -2.460 0.217 -3.429
F -18 3 -11 -4.358 -0.794 -3.371
N -5 -9 27 -2.661 0.282 0.573
N 30 7 -16 -1.450 0.393 1.143
H -11 -14 -50 0.929 -0.409 3.203
H -7 -2 6 2.462 0.438 3.033
H -2 -6 22 0.962 1.349 2.986
H 57 -109 -34 1.732 -2.266 0.817
H -10 29 -17 2.126 -1.565 -0.749
H -4 33 4 3.261 -1.411 0.591
H 162 -388 -1728 2.140 1.519 -1.106
H 1259 -2965 -674 1.733 2.567 0.250
H 1728 -175 181 3.262 1.683 0.244
H -4 1 10 -0.502 -0.499 -1.806
H 1 10 18 -1.404 0.657 2.110